Calculated positions (Å) and forces (eV/Å, ±0.009), one bond to hydrogen stretched or pressed. Atoms in the order of the SMILES, hydrogens last

molecule                      bond    relaxed length (Å)  length (Å)  force on H, away from its neighbour (eV/Å)  energy above the relaxed shape (eV)
CO/C=C\[C@H](C=O)[Si](C)(C)C  C1–H13  1.091               1.201       -2.580                                      0.156

CO/C=C\[C@H](C=O)[Si](C)(C)C:

atom x y z Fx Fy Fz
C1 -3.523 1.317 -0.550 -0.593 1.087 -1.912
O2 -2.108 1.328 -0.482 -0.182 0.023 -0.059
C3 -1.502 0.747 -1.556 0.012 -0.039 -0.036
C4 -0.187 0.530 -1.583 -0.016 0.015 0.001
C5 0.735 0.868 -0.460 0.008 -0.007 0.020
C6 2.109 1.231 -0.907 0.003 -0.003 0.003
O7 2.615 0.876 -1.949 -0.003 0.005 0.001
Si8 0.897 -0.652 0.699 0.007 -0.009 -0.001
C9 2.176 -0.284 2.011 -0.017 -0.003 0.029
C10 -0.760 -0.963 1.489 -0.026 -0.007 -0.043
C11 1.434 -2.104 -0.337 0.007 0.019 -0.027
H12 -3.884 1.856 0.319 -0.021 0.060 -0.069
H13 -3.909 1.865 -1.546 0.798 -1.188 2.147
H14 -3.906 0.295 -0.528 -0.019 0.031 -0.105
H15 -2.146 0.498 -2.391 0.001 0.015 0.023
H16 0.242 0.094 -2.473 0.005 -0.005 -0.007
H17 0.335 1.670 0.167 0.002 0.003 -0.002
H18 2.693 1.830 -0.185 -0.001 -0.003 -0.004
H19 2.225 -1.102 2.731 0.000 0.011 -0.014
H20 3.171 -0.164 1.580 0.011 0.006 -0.004
H21 1.933 0.627 2.562 0.006 -0.011 -0.011
H22 -1.523 -1.149 0.731 0.026 0.007 0.025
H23 -0.709 -1.836 2.143 0.002 -0.003 0.006
H24 -1.081 -0.108 2.084 -0.006 0.007 0.009
H25 2.337 -1.868 -0.902 -0.014 -0.005 0.011
H26 1.644 -2.970 0.292 0.000 -0.012 0.010
H27 0.657 -2.385 -1.049 0.008 0.003 0.008